# Bond lengths and angles (computed, gas phase, atoms numbered as in the SMILES, hydrogens last)

## C/C(CCF)=N\O

bond: length (Å)
C1-C2: 1.497
C2-C3: 1.498
C3-C4: 1.510
C4-F5: 1.391
C2=N6: 1.278
N6-O7: 1.407
C1-H8: 1.089
C1-H9: 1.087
C1-H10: 1.089
C3-H11: 1.093
C3-H12: 1.093
C4-H13: 1.087
C4-H14: 1.087
O7-H15: 0.959

angle: value (degrees)
C1-C2-C3: 119.4
C1-C2-N6: 123.7
C3-C2-N6: 116.9
C2-C3-C4: 114.0
C3-C4-F5: 108.3
C2-N6-O7: 110.8

## CC(=O)NC=C=CCC(=O)O

bond: length (Å)
C1-C2: 1.507
C2=O3: 1.215
C2-N4: 1.370
N4-C5: 1.401
C5=C6: 1.310
C6=C7: 1.308
C7-C8: 1.500
C8-C9: 1.506
C9=O10: 1.202
C9-O11: 1.349
C1-H12: 1.088
C1-H13: 1.087
C1-H14: 1.087
N4-H15: 1.004
C5-H16: 1.080
C7-H17: 1.084
C8-H18: 1.093
C8-H19: 1.089
O11-H20: 0.966

angle: value (degrees)
C1-C2-O3: 122.6
C1-C2-N4: 115.2
O3-C2-N4: 122.2
C2-N4-C5: 121.7
N4-C5-C6: 123.4
C5-C6-C7: 179.9
C6-C7-C8: 123.2
C7-C8-C9: 112.3
C8-C9-O10: 126.1
C8-C9-O11: 111.0
O10-C9-O11: 122.9

## CO[C@@](O)(CO)CS(C)(=O)=O

bond: length (Å)
C1-O2: 1.424
O2-C3: 1.413
C3-O4: 1.395
C3-C5: 1.527
C5-O6: 1.409
C3-C7: 1.528
C7-S8: 1.779
S8-C9: 1.761
S8=O10: 1.431
S8=O11: 1.445
C1-H12: 1.086
C1-H13: 1.088
C1-H14: 1.090
O4-H15: 0.971
C5-H16: 1.092
C5-H17: 1.088
O6-H18: 0.962
C7-H19: 1.089
C7-H20: 1.089
C9-H21: 1.086
C9-H22: 1.084
C9-H23: 1.088

angle: value (degrees)
C1-O2-C3: 115.7
O2-C3-O4: 112.6
O2-C3-C5: 111.6
O2-C3-C7: 105.5
O4-C3-C5: 105.3
O4-C3-C7: 112.4
C5-C3-C7: 109.6
C3-C5-O6: 111.3
C3-C7-S8: 115.8
C7-S8-C9: 105.9
C7-S8-O10: 107.4
C7-S8-O11: 107.6
C9-S8-O10: 108.1
C9-S8-O11: 107.8

## CS/C=C/C=C/C=C/SC

bond: length (Å)
C1-S2: 1.802
S2-C3: 1.743
C3=C4: 1.345
C4-C5: 1.443
C5=C6: 1.350
C6-C7: 1.443
C7=C8: 1.345
C8-S9: 1.743
S9-C10: 1.802
C1-H11: 1.087
C1-H12: 1.088
C1-H13: 1.087
C3-H14: 1.085
C4-H15: 1.085
C5-H16: 1.086
C6-H17: 1.086
C7-H18: 1.085
C8-H19: 1.085
C10-H20: 1.087
C10-H21: 1.088
C10-H22: 1.087

angle: value (degrees)
C1-S2-C3: 99.7
S2-C3-C4: 123.1
C3-C4-C5: 123.1
C4-C5-C6: 123.6
C5-C6-C7: 123.6
C6-C7-C8: 123.2
C7-C8-S9: 123.0
C8-S9-C10: 99.8